Reaction enthalpies from bond strengths (calculated, isolated molecules, 298.15 K, bond dissociation enthalpies in kcal/mol, machine-learned potential, ±0.6 kcal/mol):

CNC1(C(CCc2nnco2)C(=O)O)CCCC1B(O)O + N -> NC(=O)O + CNC1(CCCc2nnco2)CCCC1B(O)O: ΔH 0.5 kcal/mol
  broken: C-C in CNC1(C(CCc2nnco2)C(=O)O)CCCC1B(O)O 90.4, N-H in N 107.2
  formed: C-N in NC(=O)O 104.0, C-H in CNC1(CCCc2nnco2)CCCC1B(O)O 93.1

CNC1(C)ONCC1Br + ClCl -> Cl + CC1(NCCl)ONCC1Br: ΔH -30.0 kcal/mol
  broken: H-C in CNC1(C)ONCC1Br 95.7, Cl-Cl in ClCl 57.8
  formed: H-Cl in Cl 103.0, C-Cl in CC1(NCCl)ONCC1Br 80.5